**Computed acidities of CC(C)(S)CC=O (gas phase, 298.15 K, from a machine-learned potential, ±1.8 kJ/mol)**

ion formed: atom, deprotonation enthalpy (kJ/mol)
CC(C)([S-])CC=O: S, 1435.6
CC(C)(S)[CH-]C=O: C, 1489.9